# Conformers, calculated (isolated molecules, atoms numbered as in the SMILES, hydrogens last, ±0.4 kJ/mol)

## CNC(=O)c1cccc(OC(C)=O)c1

conformer: shape, ΔE (kJ/mol)
- 1: C1-N2-C3-O4 5°; N2-C3-C5-C6 -22°; C8-C9-O10-C11 63°; C9-O10-C11-C12 -180°, 0.00
- 2: C1-N2-C3-O4 4°; N2-C3-C5-C6 -21°; C8-C9-O10-C11 -59°; C9-O10-C11-C12 -180°, 0.53
- 3: C1-N2-C3-O4 -4°; N2-C3-C5-C6 -156°; C8-C9-O10-C11 82°; C9-O10-C11-C12 -179°, 1.08
- 4: C1-N2-C3-O4 -4°; N2-C3-C5-C6 -159°; C8-C9-O10-C11 -63°; C9-O10-C11-C12 180°, 1.51
- 5: C1-N2-C3-O4 -3°; N2-C3-C5-C6 -160°; C8-C9-O10-C11 -126°; C9-O10-C11-C12 179°, 1.75

## CNC(=O)c1cccc(S(C)(=O)=O)c1

- 1: C1-N2-C3-O4 4°; N2-C3-C5-C6 158°; C8-C9-S10-C11 86°, 0.00
- 2: C1-N2-C3-O4 -3°; N2-C3-C5-C6 -161°; C8-C9-S10-C11 -87°, 0.82
- 3: C1-N2-C3-O4 4°; N2-C3-C5-C6 -24°; C8-C9-S10-C11 -101°, 4.04
- 4: C1-N2-C3-O4 -162°; N2-C3-C5-C6 -144°; C8-C9-S10-C11 -90°, 16.80

## COC(=O)CNC(=O)c1cccc(C(=O)O)c1

- 1: C1-O2-C3-O4 0°; O2-C3-C5-N6 -177°; C3-C5-N6-C7 -172°; C5-N6-C7-O8 -2°; N6-C7-C9-C10 -162°, 0.00
- 2: C1-O2-C3-O4 0°; O2-C3-C5-N6 177°; C3-C5-N6-C7 174°; C5-N6-C7-O8 2°; N6-C7-C9-C10 163°, 0.09
- 3: C1-O2-C3-O4 0°; O2-C3-C5-N6 -170°; C3-C5-N6-C7 78°; C5-N6-C7-O8 11°; N6-C7-C9-C10 164°, 4.56
- 4: C1-O2-C3-O4 2°; O2-C3-C5-N6 2°; C3-C5-N6-C7 88°; C5-N6-C7-O8 11°; N6-C7-C9-C10 -154°, 10.07
- 5: C1-O2-C3-O4 0°; O2-C3-C5-N6 -5°; C3-C5-N6-C7 175°; C5-N6-C7-O8 3°; N6-C7-C9-C10 162°, 10.67

## COC(=O)CNC(=O)c1cccc(C(=O)OC)c1

- 1: C1-O2-C3-O4 0°; O2-C3-C5-N6 177°; C3-C5-N6-C7 174°; C5-N6-C7-O8 2°; N6-C7-C9-C10 163°, 0.00
- 2: C1-O2-C3-O4 0°; O2-C3-C5-N6 -176°; C3-C5-N6-C7 -172°; C5-N6-C7-O8 -2°; N6-C7-C9-C10 -163°, 0.08
- 3: C1-O2-C3-O4 0°; O2-C3-C5-N6 177°; C3-C5-N6-C7 175°; C5-N6-C7-O8 2°; N6-C7-C9-C10 -20°, 1.46
- 4: C1-O2-C3-O4 0°; O2-C3-C5-N6 170°; C3-C5-N6-C7 -78°; C5-N6-C7-O8 -10°; N6-C7-C9-C10 -163°, 3.59
- 5: C1-O2-C3-O4 0°; O2-C3-C5-N6 -176°; C3-C5-N6-C7 -174°; C5-N6-C7-O8 -2°; N6-C7-C9-C10 20°, 3.69